Geometry (calculated, gas phase, Å, at the energy minimum)

18
C4H11NOSi
H -2.392 0.614 0.274
C -1.606 0.551 -0.492
H -2.068 0.260 -1.433
N -0.575 -0.416 -0.148
O 1.277 -0.700 1.335
H 2.356 -0.373 -1.450
H -0.342 -2.439 0.288
C 1.376 0.694 0.902
H -1.919 -1.781 0.783
H -0.536 0.185 1.918
Si 2.072 0.926 -0.826
H 3.327 1.701 -0.715
C 0.094 -0.005 1.044
H 1.668 1.359 1.709
C -1.136 -1.750 0.012
H -1.159 1.536 -0.615
H -1.570 -2.071 -0.933
H 1.133 1.710 -1.653
SMILES: CN(C)[C@H]1O[C@H]1[SiH3]